**Enthalpies of isomers (calculated, isolated molecules, 298.15 K, machine-learned potential, ±1.4 kJ/mol)**

C7H10O2:

isomer: ΔH relative to the lowest isomer listed (kJ/mol)
C#CC[C@@H](C)C(=O)OC: 0
CC#CC1(C)OCCO1: 69
C#CC/C(O)=C/COC: 124
OCCCC#C[C@@H]1CO1: 165

C12H12ClNO2:

CC(=O)NCC(=O)/C=C/c1ccc(Cl)cc1: 0
CC(=O)NCC(=O)/C=C\c1ccc(Cl)cc1: 21